Isomers, computed (gas phase, 298.15 K):

C14H25F2NO2S (±0.3 kcal/mol):

isomer: ΔH relative to the lowest isomer listed (kcal/mol)
- C[C@H]([C@@H]1CCCC[C@@H]1C(F)F)[C@@H]1CCC[C@H]1S(N)(=O)=O: 0.0
- C[C@H]([C@@H]1CCCC[C@@H]1C(F)F)[C@H]1CCC[C@@H]1S(N)(=O)=O: 0.1
- C[C@H]([C@H]1CCCC[C@H]1C(F)F)[C@H]1CCC[C@@H]1S(N)(=O)=O: 1.1
- C[C@H]([C@@H]1CCCC[C@H]1C(F)F)[C@H]1CCC[C@H]1S(N)(=O)=O: 2.2

C5H8F2S (±0.4 kcal/mol):

- FC(F)[C@H]1CCCS1: 0.0
- CS/C=C\CC(F)F: 16.4
- CS/C(C)=C\C(F)F: 16.6
- FC(F)[C@H]1CC[C@@H]1S: 19.1
- CS[C@H]1C[C@@H]1C(F)F: 23.7

C11H11N (±0.2 kcal/mol):

- CC#Cc1cccc(/C=C\N)c1: 0.0
- CC#Cc1cccc(/C=C/N)c1: 0.4

C10H7ClO (±0.5 kcal/mol):

- Oc1cccc2ccc(Cl)cc12: 0.0
- Clc1ccc(-c2ccco2)cc1: 19.1
- O=C=C/C=C/c1ccc(Cl)cc1: 35.6
- C#Cc1cccc(C(=O)CCl)c1: 49.1

C4H9N3O2 (±0.19 kcal/mol):

- NC/C(CC(N)=O)=N\O: 0.0
- NC/C(CC(N)=O)=N/O: 0.2

C9H10O2S (±0.2 kcal/mol):

- C[S@](=O)C1=C[C@H](c2ccco2)C1: 0.0
- C[S@](=O)C1=C[C@@H](c2ccco2)C1: 0.2